# Electron affinities of radicals (calculated, gas phase, 298.15 K, ±2 kJ/mol)

radical	anion	electron affinity (kJ/mol)
CO[C](O)C(=O)OCOC(C)=O	CO[C-](O)C(=O)OCOC(C)=O	132
[CH2]C(=O)OCOC(=O)C(O)OC	[CH2-]C(=O)OCOC(=O)C(O)OC	231
COC([O])C(=O)OCOC(C)=O	COC([O-])C(=O)OCOC(C)=O	289